## Conformers, computed (gas phase, atoms numbered as in the SMILES, hydrogens last, ±0.004 eV)

### CCS(=O)(=O)c1nc([N+](=O)[O-])nc2c1[C@@H](NN)CCC2

conformer: shape | ΔE (eV)
- 1: C1-C2-S3-O4 40°; C2-S3-C6-N7 0°; N7-C8-N9-O10 32°; C14-C15-N16-N17 -163°; C15-N16-N17-H28 88°; hydrogen bond N16-H···O5 2.21 Å | 0.000
- 2: C1-C2-S3-O4 40°; C2-S3-C6-N7 -1°; N7-C8-N9-O10 167°; C14-C15-N16-N17 -164°; C15-N16-N17-H28 87°; hydrogen bond N16-H···O5 2.19 Å | 0.013
- 3: C1-C2-S3-O4 65°; C2-S3-C6-N7 6°; N7-C8-N9-O10 -180°; C14-C15-N16-N17 -163°; C15-N16-N17-H28 -156°; hydrogen bond N16-H···O4 2.21 Å | 0.018
- 4: C1-C2-S3-O4 -67°; C2-S3-C6-N7 8°; N7-C8-N9-O10 146°; C14-C15-N16-N17 -167°; C15-N16-N17-H28 37°; hydrogen bond N16-H···O5 2.26 Å | 0.074
- 5: C1-C2-S3-O4 -177°; C2-S3-C6-N7 11°; N7-C8-N9-O10 -33°; C14-C15-N16-N17 -68°; C15-N16-N17-H28 91°; hydrogen bond N17-H···O5 2.07 Å | 0.148

### CCS(=O)(=O)c1nnnc(C#N)c1/C=N/OC(C)=O

- 1: C1-C2-S3-O4 40°; C2-S3-C6-N7 -6°; C10-C13-C14-N15 24°; C14-N15-O16-C17 178°; N15-O16-C17-C18 1° | 0.000
- 2: C1-C2-S3-O4 -67°; C2-S3-C6-N7 0°; C10-C13-C14-N15 22°; C14-N15-O16-C17 178°; N15-O16-C17-C18 0° | 0.008
- 3: C1-C2-S3-O4 42°; C2-S3-C6-N7 -11°; C10-C13-C14-N15 34°; C14-N15-O16-C17 -173°; N15-O16-C17-C18 -176° | 0.046
- 4: C1-C2-S3-O4 173°; C2-S3-C6-N7 -5°; C10-C13-C14-N15 -31°; C14-N15-O16-C17 173°; N15-O16-C17-C18 177° | 0.051
- 5: C1-C2-S3-O4 67°; C2-S3-C6-N7 -4°; C10-C13-C14-N15 32°; C14-N15-O16-C17 -172°; N15-O16-C17-C18 -177° | 0.057

### CCS[C@@H](C(=O)Nc1csc(C=O)n1)c1nnno1

- 1: C1-C2-S3-C4 179°; C2-S3-C4-C5 73°; S3-C4-C5-O6 -89°; C4-C5-N7-C8 -176°; C5-N7-C8-C9 0°; hydrogen bond N7-H···N16 2.06 Å | 0.000
- 2: C1-C2-S3-C4 69°; C2-S3-C4-C5 134°; S3-C4-C5-O6 157°; C4-C5-N7-C8 -176°; C5-N7-C8-C9 0° | 0.033
- 3: C1-C2-S3-C4 177°; C2-S3-C4-C5 154°; S3-C4-C5-O6 154°; C4-C5-N7-C8 -177°; C5-N7-C8-C9 0° | 0.033
- 4: C1-C2-S3-C4 -176°; C2-S3-C4-C5 71°; S3-C4-C5-O6 -156°; C4-C5-N7-C8 179°; C5-N7-C8-C9 -2° | 0.054
- 5: C1-C2-S3-C4 -178°; C2-S3-C4-C5 172°; S3-C4-C5-O6 134°; C4-C5-N7-C8 -180°; C5-N7-C8-C9 1° | 0.111

### CCS[C@@H](OC(=O)c1c(CN)cnn1C)C(C)(C)C

- 1: C1-C2-S3-C4 -94°; C2-S3-C4-O5 73°; S3-C4-O5-C6 -106°; C4-O5-C6-O7 -2°; O5-C6-C8-C9 2° | 0.000
- 2: C1-C2-S3-C4 -175°; C2-S3-C4-O5 107°; S3-C4-O5-C6 -86°; C4-O5-C6-O7 -6°; O5-C6-C8-C9 -7° | 0.018
- 3: C1-C2-S3-C4 -70°; C2-S3-C4-O5 88°; S3-C4-O5-C6 -125°; C4-O5-C6-O7 -5°; O5-C6-C8-C9 -5° | 0.059
- 4: C1-C2-S3-C4 -73°; C2-S3-C4-O5 86°; S3-C4-O5-C6 -126°; C4-O5-C6-O7 -2°; O5-C6-C8-C9 170° | 0.070
- 5: C1-C2-S3-C4 69°; C2-S3-C4-O5 67°; S3-C4-O5-C6 -118°; C4-O5-C6-O7 -4°; O5-C6-C8-C9 177°; hydrogen bond N11-H···O7 2.30 Å | 0.089

### CCS[C@@]1(B(O)O)CC[C@@](NO)([C@@H](O)N/C=C/Cl)[C@@H]1[N+](=O)[O-]

- 1: C1-C2-S3-C4 -178°; C2-S3-C4-B5 -174°; S3-C4-B5-O6 -1°; C4-B5-O6-H28 175°; C4-B5-O7-H29 174°; hydrogen bond N11-H···O7 2.20 Å; hydrogen bond N15-H···O21 2.04 Å | 0.000
- 2: C1-C2-S3-C4 -180°; C2-S3-C4-B5 -60°; S3-C4-B5-O6 -46°; C4-B5-O6-H28 8°; C4-B5-O7-H29 16°; hydrogen bond N15-H···O12 2.12 Å | 0.019
- 3: C1-C2-S3-C4 163°; C2-S3-C4-B5 66°; S3-C4-B5-O6 103°; C4-B5-O6-H28 -175°; C4-B5-O7-H29 -7°; hydrogen bond N15-H···O21 2.26 Å | 0.020
- 4: C1-C2-S3-C4 -68°; C2-S3-C4-B5 -38°; S3-C4-B5-O6 108°; C4-B5-O6-H28 -179°; C4-B5-O7-H29 -177°; hydrogen bond N11-H···O22 2.27 Å | 0.087

### CCS[C@@]1(B(O)O)CC[C@@](NO)([C@H](O)N/C=C\Cl)[C@@H]1[N+](=O)[O-]

- 1: C1-C2-S3-C4 -94°; C2-S3-C4-B5 -70°; S3-C4-B5-O6 167°; C4-B5-O6-H28 -178°; C4-B5-O7-H29 -12°; hydrogen bond N11-H···O6 2.20 Å | 0.000
- 2: C1-C2-S3-C4 167°; C2-S3-C4-B5 -79°; S3-C4-B5-O6 95°; C4-B5-O6-H28 -178°; C4-B5-O7-H29 178°; hydrogen bond O12-H···O21 2.10 Å; hydrogen bond N15-H···O12 2.20 Å | 0.055
- 3: C1-C2-S3-C4 -176°; C2-S3-C4-B5 74°; S3-C4-B5-O6 6°; C4-B5-O6-H28 -1°; C4-B5-O7-H29 -177°; hydrogen bond N15-H···O12 2.00 Å | 0.056
- 4: C1-C2-S3-C4 -171°; C2-S3-C4-B5 72°; S3-C4-B5-O6 -82°; C4-B5-O6-H28 179°; C4-B5-O7-H29 4° | 0.081
- 5: C1-C2-S3-C4 174°; C2-S3-C4-B5 52°; S3-C4-B5-O6 72°; C4-B5-O6-H28 -4°; C4-B5-O7-H29 -6°; hydrogen bond O7-H···O22 2.16 Å; hydrogen bond N11-H···O21 2.10 Å; hydrogen bond O14-H···O12 1.98 Å | 0.130